Isomers (calculated, gas phase, 298.15 K)

**C13H11NO (±0.7 kcal/mol)**

isomer,ΔH relative to the lowest isomer listed (kcal/mol)
N#CC[C@H](c1ccccc1)c1ccco1,13.1
O=C[C@H](c1ccccc1)c1ccncc1,5.4
Oc1cccc(/C=C/c2ccncc2)c1,4.9
Cc1ccc(-c2cccnc2C=O)cc1,0.0

**C15H24N2O3S (±0.3 kcal/mol)**

isomer,ΔH relative to the lowest isomer listed (kcal/mol)
COCSc1cn[nH]c1C(=O)[C@H]1C[C@H](C(C)(C)C)CCO1,2.4
COCSc1cn[nH]c1C(=O)[C@H]1C[C@@H](C(C)(C)C)CCO1,0.0

**C13H17O3P (±0.3 kcal/mol)**

isomer,ΔH relative to the lowest isomer listed (kcal/mol)
COc1ccc([C@H](O)/C=C\C(=O)P(C)C)cc1,0.4
COc1ccc([C@H](O)/C=C/C(=O)P(C)C)cc1,0.0

**C9H12S (±0.5 kcal/mol)**

isomer,ΔH relative to the lowest isomer listed (kcal/mol)
CCc1cscc1C1CC1,25.0
CCc1ccccc1SC,3.2
c1cc2c(s1)CCCCC2,2.1
SCCCc1ccccc1,2.0
C[C@H](S)Cc1ccccc1,0.0

**C6H11NO2S (±0.2 kcal/mol)**

isomer,ΔH relative to the lowest isomer listed (kcal/mol)
C=C[C@H](OC(C)=N)[S@](C)=O,0.3
C=C[C@H](OC(C)=N)[S@@](C)=O,0.0

**C3H6Cl2O2 (±0.3 kcal/mol)**

isomer,ΔH relative to the lowest isomer listed (kcal/mol)
CO[C@](O)(Cl)CCl,12.7
OC(O)(Cl)CCCl,0.0